**Enthalpies of homolysis (computed, isolated molecules, 298.15 K, ±0.6 kcal/mol)**

Cc1cc(C)on1:

bond,radicals formed,enthalpy of homolysis (kcal/mol)
C-C,[CH3] + Cc1c[c]no1,109.6
C-C,Cc1c[c]on1 + [CH3],112.0
C-H,[CH2]c1cc(C)on1 + [H],93.3
C-H,Cc1[c]c(C)on1 + [H],120.8
C-H,[CH2]c1cc(C)no1 + [H],90.1

CC1C(=O)NC(=O)C1c1ccncc1:

bond,radicals formed,enthalpy of homolysis (kcal/mol)
C-C,[CH3] + O=C1[CH]C(c2ccncc2)C(=O)N1,85.5
C-C,CC1[CH]C(=O)NC1=O + [c]1ccncc1,96.0
C-H,[CH2]C1C(=O)NC(=O)C1c1ccncc1 + [H],102.5
C-H,C[C]1C(=O)NC(=O)C1c1ccncc1 + [H],90.3
N-H,CC1C(=O)[N]C(=O)C1c1ccncc1 + [H],123.1
C-H,CC1[C](c2ccncc2)C(=O)NC1=O + [H],83.1
C-H,CC1C(=O)NC(=O)C1c1[c]cncc1 + [H],112.5
C-H,CC1C(=O)NC(=O)C1c1c[c]ncc1 + [H],107.4

C#CC1CCCC(F)O1:

bond,radicals formed,enthalpy of homolysis (kcal/mol)
C-C,[C]#C + FC1CCC[CH]O1,119.1
C-F,C#CC1CCC[CH]O1 + [F],116.6
C-H,[C]#CC1CCCC(F)O1 + [H],131.8
C-H,C#C[C]1CCCC(F)O1 + [H],86.5
C-H,C#CC1[CH]CCC(F)O1 + [H],99.7
C-H,C#CC1C[CH]CC(F)O1 + [H],97.9
C-H,C#CC1CC[CH]C(F)O1 + [H],99.2
C-H,C#CC1CCC[C](F)O1 + [H],97.5

COc1cnccc1[N+](=O)[O-]:

bond,radicals formed,enthalpy of homolysis (kcal/mol)
C-O,[CH3] + [O]c1cnccc1[N+](=O)[O-],67.4
C-O,C[O] + O=[N+]([O-])c1[c]cncc1,99.5
C-H,[CH2]Oc1cnccc1[N+](=O)[O-] + [H],98.8
C-H,COc1[c]nccc1[N+](=O)[O-] + [H],105.7
C-H,COc1cn[c]cc1[N+](=O)[O-] + [H],109.1
C-H,COc1cnc[c]c1[N+](=O)[O-] + [H],115.3
C-N,COc1[c]ccnc1 + O=[N+][O-],65.5

O=CCC(=O)Nc1cccc(Br)c1:

bond,radicals formed,enthalpy of homolysis (kcal/mol)
C-C,[CH]=O + [CH2]C(=O)Nc1cccc(Br)c1,80.2
C-C,[CH2]C=O + O=[C]Nc1cccc(Br)c1,81.3
C-N,O=[C]CC=O + [NH]c1cccc(Br)c1,86.8
C-N,[NH]C(=O)CC=O + Brc1c[c]ccc1,112.5
C-Br,O=CCC(=O)Nc1c[c]ccc1 + [Br],81.9
C-H,O=[C]CC(=O)Nc1cccc(Br)c1 + [H],90.7
C-H,O=C[CH]C(=O)Nc1cccc(Br)c1 + [H],89.6
N-H,O=CCC(=O)[N]c1cccc(Br)c1 + [H],99.7
C-H,O=CCC(=O)Nc1[c]ccc(Br)c1 + [H],113.8
C-H,O=CCC(=O)Nc1c[c]cc(Br)c1 + [H],112.7
C-H,O=CCC(=O)Nc1cc[c]c(Br)c1 + [H],114.7
C-H,O=CCC(=O)Nc1[c]c(Br)ccc1 + [H],114.3

CC(C)CC(=O)N(C)CCC(=O)O:

bond,radicals formed,enthalpy of homolysis (kcal/mol)
C-C,[CH3] + C[CH]CC(=O)N(C)CCC(=O)O,89.3
C-C,C[CH]C + [CH2]C(=O)N(C)CCC(=O)O,83.9
C-C,[CH2]C(C)C + CN([C]=O)CCC(=O)O,85.4
C-N,CC(C)C[C]=O + C[N]CCC(=O)O,90.1
C-N,CC(C)CC(=O)[N]CCC(=O)O + [CH3],88.9
C-N,C[N]C(=O)CC(C)C + [CH2]CC(=O)O,89.9
C-C,[CH2]N(C)C(=O)CC(C)C + [CH2]C(=O)O,78.2
C-C,[CH2]CN(C)C(=O)CC(C)C + O=[C]O,94.0
C-O,CC(C)CC(=O)N(C)CC[C]=O + [OH],108.9
C-H,[CH2]C(C)CC(=O)N(C)CCC(=O)O + [H],101.7
C-H,C[C](C)CC(=O)N(C)CCC(=O)O + [H],95.7
C-H,CC(C)[CH]C(=O)N(C)CCC(=O)O + [H],95.3
C-H,[CH2]N(CCC(=O)O)C(=O)CC(C)C + [H],92.8
C-H,CC(C)CC(=O)N(C)[CH]CC(=O)O + [H],95.0
C-H,CC(C)CC(=O)N(C)C[CH]C(=O)O + [H],95.3
O-H,CC(C)CC(=O)N(C)CCC([O])=O + [H],109.6

CCc1cccc(C=CCF)c1:

bond,radicals formed,enthalpy of homolysis (kcal/mol)
C-C,[CH3] + [CH2]c1cccc(C=CCF)c1,79.6
C-C,[CH2]C + FCC=Cc1c[c]ccc1,102.4
C-C,CCc1c[c]ccc1 + [CH]=CCF,117.0
C-C,[CH]=Cc1cccc(CC)c1 + [CH2]F,102.3
C-F,[CH2]C=Cc1cccc(CC)c1 + [F],92.8
C-H,[CH2]Cc1cccc(C=CCF)c1 + [H],101.8
C-H,C[CH]c1cccc(C=CCF)c1 + [H],87.4
C-H,CCc1[c]ccc(C=CCF)c1 + [H],112.9
C-H,CCc1c[c]cc(C=CCF)c1 + [H],112.6
C-H,CCc1cc[c]c(C=CCF)c1 + [H],112.5
C-H,CCc1cccc([C]=CCF)c1 + [H],104.3
C-H,CCc1cccc(C=[C]CF)c1 + [H],110.0
C-H,CCc1cccc(C=C[CH]F)c1 + [H],79.9
C-H,CCc1[c]c(C=CCF)ccc1 + [H],112.1

COC(=O)c1ncc(C(C)C)cn1:

bond,radicals formed,enthalpy of homolysis (kcal/mol)
C-O,[CH3] + CC(C)c1cnc(C([O])=O)nc1,85.8
C-O,C[O] + CC(C)c1cnc([C]=O)nc1,98.7
C-C,CO[C]=O + CC(C)c1cn[c]nc1,98.0
C-C,COC(=O)c1nc[c]cn1 + C[CH]C,103.5
C-C,C[CH]c1cnc(C(=O)OC)nc1 + [CH3],76.4
C-H,[CH2]OC(=O)c1ncc(C(C)C)cn1 + [H],99.0
C-H,COC(=O)c1n[c]c(C(C)C)cn1 + [H],105.4
C-H,COC(=O)c1ncc([C](C)C)cn1 + [H],86.0
C-H,[CH2]C(C)c1cnc(C(=O)OC)nc1 + [H],101.8